Reaction enthalpies from bond strengths, calculated (isolated molecules, 298.15 K, bond dissociation enthalpies in kcal/mol, from a machine-learned potential, ±0.6 kcal/mol):

CC(C)(C)c1ccc(C(C)(C)C)[nH]1 + hydrogen peroxide (OO) -> CC(C)(C)c1ccc(O)[nH]1 + tert-butanol (CC(C)(C)O); broken C-C in CC(C)(C)c1ccc(C(C)(C)C)[nH]1 107.3, O-O in hydrogen peroxide (OO) 50.1; formed C-O in CC(C)(C)c1ccc(O)[nH]1 115.3, C-O in tert-butanol (CC(C)(C)O) 96.1; ΔH 157.4 - 211.4 = -54.0 kcal/mol

CC(=O)NCNC(=O)C(F)CC(N)=O + hydrogen sulfide (S) -> NC(=O)CC(F)S + CC(=O)NCNC=O; broken C-C in CC(=O)NCNC(=O)C(F)CC(N)=O 90.8, S-H in hydrogen sulfide (S) 90.9; formed C-S in NC(=O)CC(F)S 75.0, C-H in CC(=O)NCNC=O 94.9; ΔH 181.7 - 169.9 = 11.8 kcal/mol